Computed positions (Å), molecules relaxed and distorted. Atoms in the order of the SMILES, hydrogens last

FC(F)(F)O/C=C\C=C/Br

Relaxed:
F1: at (0.414, -3.235, 0.125)
C2: at (0.767, -2.316, 1.024)
F3: at (2.099, -2.279, 1.040)
F4: at (0.337, -2.693, 2.209)
O5: at (0.229, -1.109, 0.752)
C6: at (0.581, -0.555, -0.466)
C7: at (0.093, 0.632, -0.824)
C8: at (-0.811, 1.411, -0.006)
C9: at (-1.320, 2.605, -0.327)
Br10: at (-0.941, 3.510, -1.932)
H11: at (1.255, -1.139, -1.074)
H12: at (0.399, 1.021, -1.784)
H13: at (-1.108, 0.999, 0.949)
H14: at (-1.994, 3.148, 0.314)

9.442 eV higher:
F1: at (0.508, -3.424, 0.171)
C2: at (0.750, -2.282, 0.996)
F3: at (2.021, -2.196, 1.090)
F4: at (0.374, -2.686, 1.996)
O5: at (0.360, -1.200, 0.819)
C6: at (0.744, -0.439, -0.703)
C7: at (0.125, 0.564, -0.882)
C8: at (-0.869, 1.399, 0.034)
C9: at (-1.339, 2.563, -0.159)
Br10: at (-1.003, 3.438, -1.808)
H11: at (1.244, -0.950, -0.939)
H12: at (0.250, 1.218, -1.690)
H13: at (-1.197, 1.085, 0.996)
H14: at (-2.069, 3.100, 0.234)

CC(=O)CC(=S)OCB(O)O

Relaxed:
C1: at (-0.139, -1.125, -2.061)
C2: at (-1.547, -1.228, -1.546)
O3: at (-2.509, -1.244, -2.276)
C4: at (-1.738, -1.351, -0.032)
C5: at (-0.974, -0.311, 0.734)
S6: at (-1.579, 1.152, 1.136)
O7: at (0.256, -0.724, 1.003)
C8: at (1.116, 0.183, 1.723)
B9: at (1.368, 1.557, 0.976)
O10: at (1.705, 2.613, 1.765)
O11: at (1.385, 1.554, -0.389)
H12: at (0.465, -1.939, -1.662)
H13: at (0.318, -0.197, -1.714)
H14: at (-0.149, -1.156, -3.145)
H15: at (-2.799, -1.262, 0.171)
H16: at (-1.378, -2.339, 0.264)
H17: at (0.693, 0.361, 2.712)
H18: at (2.045, -0.374, 1.837)
H19: at (1.924, 3.423, 1.305)
H20: at (1.536, 2.407, -0.799)

4.314 eV higher:
C1: at (-0.109, -1.266, -2.180)
C2: at (-1.678, -1.174, -1.549)
O3: at (-2.568, -1.139, -2.218)
C4: at (-1.757, -1.274, -0.009)
C5: at (-1.024, -0.319, 0.756)
S6: at (-1.626, 1.072, 0.965)
O7: at (0.406, -0.722, 0.870)
C8: at (1.127, 0.114, 1.686)
B9: at (1.256, 1.700, 0.889)
O10: at (1.877, 2.714, 1.650)
O11: at (1.301, 1.432, -0.371)
H12: at (0.567, -1.922, -1.625)
H13: at (0.219, -0.227, -1.799)
H14: at (-0.165, -1.258, -3.359)
H15: at (-2.787, -1.306, 0.124)
H16: at (-1.473, -2.256, 0.213)
H17: at (0.575, 0.414, 2.771)
H18: at (2.024, -0.546, 1.649)
H19: at (1.983, 3.417, 1.113)
H20: at (1.494, 2.421, -0.689)

FCC(=S)C1CCC1

Relaxed:
F1: at (-0.107, 2.079, 1.678)
C2: at (0.549, 0.963, 2.171)
C3: at (0.186, -0.286, 1.406)
S4: at (0.597, -1.724, 2.032)
C5: at (-0.456, -0.076, 0.081)
C6: at (-0.729, -1.253, -0.867)
C7: at (-0.301, -0.344, -2.041)
C8: at (0.435, 0.560, -1.029)
H9: at (0.295, 0.850, 3.222)
H10: at (1.621, 1.139, 2.078)
H11: at (-1.342, 0.547, 0.216)
H12: at (-1.734, -1.666, -0.875)
H13: at (-0.014, -2.055, -0.695)
H14: at (-1.152, 0.172, -2.481)
H15: at (0.293, -0.793, -2.833)
H16: at (0.385, 1.637, -1.151)
H17: at (1.473, 0.251, -0.906)

6.140 eV higher:
F1: at (-0.352, 2.043, 1.621)
C2: at (0.604, 0.881, 2.277)
C3: at (0.129, -0.272, 1.390)
S4: at (0.477, -1.695, 2.190)
C5: at (-0.437, -0.165, 0.073)
C6: at (-0.628, -1.347, -0.960)
C7: at (-0.116, -0.240, -2.080)
C8: at (0.540, 0.410, -1.273)
H9: at (0.583, 1.040, 3.203)
H10: at (1.609, 1.095, 2.031)
H11: at (-1.345, 0.434, 0.271)
H12: at (-1.735, -1.577, -0.894)
H13: at (0.041, -1.940, -0.619)
H14: at (-0.995, 0.208, -2.390)
H15: at (0.420, -0.774, -2.678)
H16: at (0.319, 1.487, -1.116)
H17: at (1.561, 0.386, -0.970)